Bonds broken and formed, computed (gas phase, 298.15 K, bond dissociation enthalpies in kJ/mol, from a machine-learned potential, ±2 kJ/mol):

O=C(C=CCC(F)(F)F)CCO + hydrogen peroxide, OO → O=C(C=CO)CCO + OCC(F)(F)F; broken C-C in O=C(C=CCC(F)(F)F)CCO 433.1, O-O in hydrogen peroxide, OO 209.5; formed C-O in O=C(C=CO)CCO 500.6, C-O in OCC(F)(F)F 397.9; ΔH 642.6 - 898.5 = -255.9 kJ/mol